# Computed isomers (gas phase, 298.15 K)

## C8H11NO3 (±0.9 kJ/mol)

isomer: enthalpy above the lowest of these (kJ/mol)
C#CC/C(=N/CC(=O)OC)OC: 15
C#CC/C(=N\CC(=O)OC)OC: 0

## C8H10O2S (±0.9 kJ/mol)

C=C[C@H](c1ccco1)[S@](C)=O: 1
C=C[C@H](c1ccco1)[S@@](C)=O: 0

## C4H8F3NO3 (±2 kJ/mol)

N[C@](O)(CCO)OC(F)(F)F: 23
NCCC(O)(O)OC(F)(F)F: 0

## C14H11BrN4 (±3 kJ/mol)

Cc1ccc(/C=C/c2cc3nc[nH]c3nn2)c(Br)c1: 81
Brc1ccccc1NCc1nccc2cncnc12: 0

## C16H22BrN3O2S2 (±1.4 kJ/mol)

COc1cn([C@H](CN[C@]2(Br)CCCSC2)COc2cccs2)cn1: 1
COc1cn([C@H](CN[C@@]2(Br)CCCSC2)COc2cccs2)cn1: 0

## C10H17F3N2O4S (±1.3 kJ/mol)

CS(=O)(=O)[C@H]1N[C@H](OC(F)(F)F)[C@@H]2CC[C@H]2N1CCO: 35
CS(=O)(=O)[C@H]1N[C@H](OC(F)(F)F)[C@H]2CC[C@@H]2N1CCO: 29
CS(=O)(=O)[C@H]1N[C@H](OC(F)(F)F)[C@@H]2CC[C@@H]2N1CCO: 8
CS(=O)(=O)[C@H]1N[C@@H](OC(F)(F)F)[C@H]2CC[C@H]2N1CCO: 0